Heats of reaction, calculated (gas phase, 298.15 K, ±3 to 5 kJ/mol):

reaction: type | heat of reaction (kJ/mol)
Cc1ncnnc1NCc1c(N)nsc1S(=O)(=O)C1(Cl)CC(C)C1 + Cl (hydrogen chloride) ⇌ Cc1ncnnc1NCc1c(N)nsc1S(=O)(=O)C1CC(C)C1 + ClCl (chlorine): reverse of the chlorination of a saturated carbon | 112.8
CNc1nncnc1C + Cc1c(N)nsc1S(=O)(=O)C1CC(C)C1 ⇌ Cc1ncnnc1NCc1c(N)nsc1S(=O)(=O)C1CC(C)C1 + C (methane): reverse of the exchange of groups with methane | -48.9
Cc1nc([N+](=O)[O-])nnc1NCc1c(N)nsc1S(=O)(=O)C1CC(C)C1 + O (water) ⇌ Cc1ncnnc1NCc1c(N)nsc1S(=O)(=O)C1CC(C)C1 + O[N+](=O)[O-] (nitric acid): reverse of the nitration of the aromatic ring with nitric acid | 99.6
Cc1ncnnc1NCc1c(N)nsc1S(=O)(=O)CCC(C)C ⇌ Cc1ncnnc1NCc1c(N)nsc1S(=O)(=O)C1CC(C)C1 + [H][H] (hydrogen): reverse of the opening of the four-membered ring with hydrogen | 129.6
Cc1nc(Cl)nnc1NCc1c(N)nsc1S(=O)(=O)C1CC(C)C1 + Cl (hydrogen chloride) ⇌ Cc1ncnnc1NCc1c(N)nsc1S(=O)(=O)C1CC(C)C1 + ClCl (chlorine): reverse of the chlorination of the aromatic ring | 111.5
CCCC(C)S(=O)(=O)c1snc(N)c1CNc1nncnc1C ⇌ Cc1ncnnc1NCc1c(N)nsc1S(=O)(=O)C1CC(C)C1 + [H][H] (hydrogen): reverse of the opening of the four-membered ring with hydrogen | 132.3
Cc1ncnnc1NCc1c(N)nsc1S(=O)(=O)C1CC(C)(Cl)C1 + Cl (hydrogen chloride) ⇌ Cc1ncnnc1NCc1c(N)nsc1S(=O)(=O)C1CC(C)C1 + ClCl (chlorine): reverse of the chlorination of a saturated carbon | 131.1
Cc1ncnnc1S(=O)(=O)c1cc(Cl)ncc1OCCC=O + Cl (hydrogen chloride) ⇌ Cc1ncnnc1S(=O)(=O)c1ccncc1OCCC=O + ClCl (chlorine): reverse of the chlorination of the aromatic ring | 118.0
COC(O)CCOc1cnccc1S(=O)(=O)c1nncnc1C ⇌ Cc1ncnnc1S(=O)(=O)c1ccncc1OCCC=O + CO (methanol): reverse of the addition of methanol to the carbonyl group | 46.6
CN=CCCOc1cnccc1S(=O)(=O)c1nncnc1C + O (water) ⇌ Cc1ncnnc1S(=O)(=O)c1ccncc1OCCC=O + CN (methylamine): reverse of the imine formation with methylamine | 18.6
Cc1nc([N+](=O)[O-])nnc1S(=O)(=O)c1ccncc1OCCC=O + O (water) ⇌ Cc1ncnnc1S(=O)(=O)c1ccncc1OCCC=O + O[N+](=O)[O-] (nitric acid): reverse of the nitration of the aromatic ring with nitric acid | 89.0
Cc1ncnnc1S(=O)(=O)c1ccncc1OC(Cl)CC=O + Cl (hydrogen chloride) ⇌ Cc1ncnnc1S(=O)(=O)c1ccncc1OCCC=O + ClCl (chlorine): reverse of the chlorination of a saturated carbon | 116.6
Cc1ncnnc1S(=O)(=O)c1ccncc1OCCC(=O)O + O (water) ⇌ Cc1ncnnc1S(=O)(=O)c1ccncc1OCCC=O + OO (hydrogen peroxide): reverse of the oxidation of the C(=O)-H group with hydrogen peroxide | 372.5
CC=O (acetaldehyde) + CCOc1cnccc1S(=O)(=O)c1nncnc1C ⇌ Cc1ncnnc1S(=O)(=O)c1ccncc1OCCC=O + C (methane): reverse of the exchange of groups with methane | -12.7
Cc1ncnnc1S(=O)(=O)c1ccncc1OCCC(O)O ⇌ Cc1ncnnc1S(=O)(=O)c1ccncc1OCCC=O + O (water): reverse of the hydration of the carbonyl group | 37.1
CN(C)COC(=O)c1ocnc1CCl + Cl (hydrogen chloride) ⇌ Cc1ncoc1C(=O)OCN(C)C + ClCl (chlorine): reverse of the chlorination of a saturated carbon | 104.5
Cc1ncoc1C(=O)OCN(C)CCl + Cl (hydrogen chloride) ⇌ Cc1ncoc1C(=O)OCN(C)C + ClCl (chlorine): reverse of the chlorination of a saturated carbon | 136.7
Cc1nc(Cl)oc1C(=O)OCN(C)C + Cl (hydrogen chloride) ⇌ Cc1ncoc1C(=O)OCN(C)C + ClCl (chlorine): reverse of the chlorination of the aromatic ring | 108.9
Cc1ncoc1C(C#N)=CC1(O)CC(Cl)Cc2sc(O)nc21 + Cl (hydrogen chloride) ⇌ Cc1ncoc1C(C#N)=CC1(O)CCCc2sc(O)nc21 + ClCl (chlorine): reverse of the chlorination of a saturated carbon | 126.1
Cc1ncoc1C(C#N)C(Cl)C1(O)CCCc2sc(O)nc21 ⇌ Cc1ncoc1C(C#N)=CC1(O)CCCc2sc(O)nc21 + Cl (hydrogen chloride): reverse of the addition of hydrogen chloride to the C=C bond | 32.9
Cc1ncoc1C(Cl)(C#N)CC1(O)CCCc2sc(O)nc21 ⇌ Cc1ncoc1C(C#N)=CC1(O)CCCc2sc(O)nc21 + Cl (hydrogen chloride): reverse of the addition of hydrogen chloride to the C=C bond | 13.8
Cc1ncoc1C(C#N)CC1(O)CCCc2sc(O)nc21 ⇌ Cc1ncoc1C(C#N)=CC1(O)CCCc2sc(O)nc21 + [H][H] (hydrogen): reverse of the hydrogenation of the C=C bond | 106.9
Cc1ncoc1C(C#N)C(O)C1(O)CCCc2sc(O)nc21 ⇌ Cc1ncoc1C(C#N)=CC1(O)CCCc2sc(O)nc21 + O (water): reverse of the addition of water to the C=C bond | 36.6
Cc1ncoc1C(Br)(C#N)C(Br)C1(O)CCCc2sc(O)nc21 ⇌ Cc1ncoc1C(C#N)=CC1(O)CCCc2sc(O)nc21 + BrBr (bromine): reverse of the addition of bromine to the C=C bond | 56.2
Cc1ncoc1C(Br)(C#N)CC1(O)CCCc2sc(O)nc21 ⇌ Cc1ncoc1C(C#N)=CC1(O)CCCc2sc(O)nc21 + Br (hydrogen bromide): reverse of the addition of hydrogen bromide to the C=C bond | 26.0
Cc1ncoc1C(C#N)C(Br)C1(O)CCCc2sc(O)nc21 ⇌ Cc1ncoc1C(C#N)=CC1(O)CCCc2sc(O)nc21 + Br (hydrogen bromide): reverse of the addition of hydrogen bromide to the C=C bond | 40.0
CN(C)c1ocnc1CCl + Cl (hydrogen chloride) ⇌ Cc1ncoc1N(C)C + ClCl (chlorine): reverse of the chlorination of a saturated carbon | 118.5
Cc1nc(Cl)oc1N(C)C + Cl (hydrogen chloride) ⇌ Cc1ncoc1N(C)C + ClCl (chlorine): reverse of the chlorination of the aromatic ring | 110.8
Cc1nc([N+](=O)[O-])oc1N(C)C + O (water) ⇌ Cc1ncoc1N(C)C + O[N+](=O)[O-] (nitric acid): reverse of the nitration of the aromatic ring with nitric acid | 92.4
Cc1ncoc1N(C)CCl + Cl (hydrogen chloride) ⇌ Cc1ncoc1N(C)C + ClCl (chlorine): reverse of the chlorination of a saturated carbon | 139.1
Cc1nc([N+](=O)[O-])oc1Sc1cnc(OC(F)(F)F)o1 + O (water) ⇌ Cc1ncoc1Sc1cnc(OC(F)(F)F)o1 + O[N+](=O)[O-] (nitric acid): reverse of the nitration of the aromatic ring with nitric acid | 78.2
FC(F)(F)Oc1ncc(Sc2ocnc2CCl)o1 + Cl (hydrogen chloride) ⇌ Cc1ncoc1Sc1cnc(OC(F)(F)F)o1 + ClCl (chlorine): reverse of the chlorination of a saturated carbon | 104.4
Cc1nc(Cl)oc1Sc1cnc(OC(F)(F)F)o1 + Cl (hydrogen chloride) ⇌ Cc1ncoc1Sc1cnc(OC(F)(F)F)o1 + ClCl (chlorine): reverse of the chlorination of the aromatic ring | 109.0
Cc1ncoc1S(=O)c1cnc(OC(F)(F)F)o1 + O (water) ⇌ Cc1ncoc1Sc1cnc(OC(F)(F)F)o1 + OO (hydrogen peroxide): reverse of the oxidation of the sulfur atom with hydrogen peroxide | 161.1
Cc1ncoc1Sc1oc(OC(F)(F)F)nc1Cl + Cl (hydrogen chloride) ⇌ Cc1ncoc1Sc1cnc(OC(F)(F)F)o1 + ClCl (chlorine): reverse of the chlorination of the aromatic ring | 107.9
Cc1ncoc1Sc1oc(OC(F)(F)F)nc1[N+](=O)[O-] + O (water) ⇌ Cc1ncoc1Sc1cnc(OC(F)(F)F)o1 + O[N+](=O)[O-] (nitric acid): reverse of the nitration of the aromatic ring with nitric acid | 92.6
Cc1ncsc1C(O)C(C#N)c1cccc2cnnc(C(C)C)c12 ⇌ Cc1ncsc1C=C(C#N)c1cccc2cnnc(C(C)C)c12 + O (water): reverse of the addition of water to the C=C bond | -2.8
Cc1ncsc1CC(O)(C#N)c1cccc2cnnc(C(C)C)c12 ⇌ Cc1ncsc1C=C(C#N)c1cccc2cnnc(C(C)C)c12 + O (water): reverse of the addition of water to the C=C bond | -19.2
Cc1cccc2cnnc(C(C)C)c12 + Cc1ncsc1C=CC#N ⇌ Cc1ncsc1C=C(C#N)c1cccc2cnnc(C(C)C)c12 + C (methane): reverse of the exchange of groups with methane | -26.7
Cc1nc([N+](=O)[O-])sc1C=C(C#N)c1cccc2cnnc(C(C)C)c12 + O (water) ⇌ Cc1ncsc1C=C(C#N)c1cccc2cnnc(C(C)C)c12 + O[N+](=O)[O-] (nitric acid): reverse of the nitration of the aromatic ring with nitric acid | 88.8
Cc1ncsc1C=C(C#N)c1cc(Cl)cc2cnnc(C(C)C)c12 + Cl (hydrogen chloride) ⇌ Cc1ncsc1C=C(C#N)c1cccc2cnnc(C(C)C)c12 + ClCl (chlorine): reverse of the chlorination of the aromatic ring | 115.6
Cc1ncsc1C=C(C#N)c1cc([N+](=O)[O-])cc2cnnc(C(C)C)c12 + O (water) ⇌ Cc1ncsc1C=C(C#N)c1cccc2cnnc(C(C)C)c12 + O[N+](=O)[O-] (nitric acid): reverse of the nitration of the aromatic ring with nitric acid | 103.0
Cc1ncsc1CC(Cl)(C#N)c1cccc2cnnc(C(C)C)c12 ⇌ Cc1ncsc1C=C(C#N)c1cccc2cnnc(C(C)C)c12 + Cl (hydrogen chloride): reverse of the addition of hydrogen chloride to the C=C bond | -25.8
Cc1ncsc1CC(C#N)c1cccc2cnnc(C(C)C)c12 ⇌ Cc1ncsc1C=C(C#N)c1cccc2cnnc(C(C)C)c12 + [H][H] (hydrogen): reverse of the hydrogenation of the C=C bond | 88.2